Reaction thermochemistry, computed (gas phase, 298.15 K, ±2 to 5 kJ/mol)

reaction	type	heat of reaction (kJ/mol)
FC(F)(F)n1cccn1 + chlorine (ClCl) = FC(F)(F)n1ccc(Cl)n1 + hydrogen chloride (Cl)	chlorination of the aromatic ring	-111.8
FC(F)(F)n1cccn1 + chlorine (ClCl) = FC(F)(F)n1nccc1Cl + hydrogen chloride (Cl)	chlorination of the aromatic ring	-94.3
CN=CCC1CCC1 + hydrogen ([H][H]) = CNCCC1CCC1	hydrogenation of the C=N bond	-79.7
CN=CCC1CCC1 + methane (C) = methylcyclobutane (CC1CCC1) + CC=NC	exchange of groups with methane	10.9
CC(C)(C)CCCBr = C=CCC(C)(C)C + hydrogen bromide (Br)	loss of hydrogen bromide	68.6
CC(C)(C)CCCBr + chlorine (ClCl) = CC(C)(C)CCC(Cl)Br + hydrogen chloride (Cl)	chlorination of a saturated carbon	-113.0
Nc1ccncc1 + chlorine (ClCl) = Nc1ccncc1Cl + hydrogen chloride (Cl)	chlorination of the aromatic ring	-125.1
Nc1ccncc1 + nitric acid (O[N+](=O)[O-]) = Nc1ccncc1[N+](=O)[O-] + water (O)	nitration of the aromatic ring with nitric acid	-130.2
COCCOC=CC(C)(C)C + hydrogen bromide (Br) = COCCOC(Br)CC(C)(C)C	addition of hydrogen bromide to the C=C bond	-73.7
COCCOC=CC(C)(C)C + chlorine (ClCl) = CC(C)(C)C=COCCOCCl + hydrogen chloride (Cl)	chlorination of a saturated carbon	-128.9
CN(C)CSCC(=O)O + methanol (CO) = COC(=O)CSCN(C)C + water (O)	esterification with methanol	-13.2
CN(C)CSCC(=O)O + methane (C) = acetic acid (CC(=O)O) + CSCN(C)C	exchange of groups with methane	17.4
O=C(CNC1SC(O)NC1OC(F)(F)F)c1cccnn1 = O=C1NC(OC(F)(F)F)C(NCC(=O)c2cccnn2)S1 + hydrogen ([H][H])	loss of hydrogen from the alcohol	9.3
O=C(CNC1SC(O)NC1OC(F)(F)F)c1cccnn1 + hydroxylamine (NO) = ON=C(CNC1SC(O)NC1OC(F)(F)F)c1cccnn1 + water (O)	oxime formation	-24.2
CCC1CCCC(F)O1 + chlorine (ClCl) = CCC1CC(Cl)CC(F)O1 + hydrogen chloride (Cl)	chlorination of a saturated carbon	-120.5
CCC1CCCC(F)O1 + chlorine (ClCl) = CCC1CCC(Cl)C(F)O1 + hydrogen chloride (Cl)	chlorination of a saturated carbon	-122.8
FCC=Cc1cccc(C(F)(F)F)c1 + nitric acid (O[N+](=O)[O-]) = O=[N+]([O-])c1ccc(C(F)(F)F)cc1C=CCF + water (O)	nitration of the aromatic ring with nitric acid	-104.0
FCC=Cc1cccc(C(F)(F)F)c1 + nitric acid (O[N+](=O)[O-]) = O=[N+]([O-])c1cc(C=CCF)cc(C(F)(F)F)c1 + water (O)	nitration of the aromatic ring with nitric acid	-119.7
C=Cc1cc(Br)cc(C=O)c1 + methanol (CO) = C=Cc1cc(Br)cc(C(O)OC)c1	addition of methanol to the carbonyl group	-37.3
C=Cc1cc(Br)cc(C=O)c1 + hydrogen cyanide (C#N) = C=Cc1cc(Br)cc(C(O)C#N)c1	addition of hydrogen cyanide to the carbonyl group	-37.8
O=Cc1nc(CO)cnc1Cl + chlorine (ClCl) = O=Cc1nc(CO)c(Cl)nc1Cl + hydrogen chloride (Cl)	chlorination of the aromatic ring	-125.5
O=Cc1nc(CO)cnc1Cl + water (O) = OCc1cnc(Cl)c(C(O)O)n1	hydration of the carbonyl group	-39.0
CP(C)C(O)CC=O + chlorine (ClCl) = CP(CCl)C(O)CC=O + hydrogen chloride (Cl)	chlorination of a saturated carbon	-109.0
CP(C)C(O)CC=O + hydrogen cyanide (C#N) = CP(C)C(O)CC(O)C#N	addition of hydrogen cyanide to the carbonyl group	-54.5